Tautomers (calculated, isolated molecules, 298.15 K, ±1.8 kJ/mol)

tautomer A                 tautomer B                 ΔH (A to B) (kJ/mol)  ΔG (A to B) (kJ/mol)  B at equilibrium (%)
CP(C)C1(S)CC1[N+](=O)[O-]  CP(C)C1(S)CC1=[N+]([O-])O  104.3                 101.9                 <1
CP(C)C1CC(C=O)S1           CP(C)C1CC(=CO)S1           31.1                  30.7                  <1